Effects of one substituent, calculated (isolated molecules, 298.15 K, machine-learned potential, ±0.5 kcal/mol)

**Bond dissociation enthalpy**

| substituent | molecule | product | bond dissociation enthalpy (kcal/mol) |
| --- | --- | --- | --- |
| acetamido | COc1cccnc1NC(C)=O | COc1c[c]cnc1NC(C)=O + [H] | 114.1 |
| amino | COc1cccnc1N | COc1c[c]cnc1N + [H] | 114.0 |
| benzyl | COc1cccnc1Cc1ccccc1 | COc1c[c]cnc1Cc1ccccc1 + [H] | 112.9 |
| dimethoxyphosphoryl | COc1cccnc1P(=O)(OC)OC | COc1c[c]cnc1P(=O)(OC)OC + [H] | 112.6 |
| methoxy | COc1cccnc1OC | COc1c[c]cnc1OC + [H] | 114.0 |

| substituent | molecule | product | bond dissociation enthalpy (kcal/mol) |
| --- | --- | --- | --- |
| H | C#Cc1cccc(C(=O)OC)c1 | C#Cc1cc[c]c(C(=O)OC)c1 + [H] | 114.1 |
| methylsulfonyl | C#Cc1cccc(C(=O)OCS(C)(=O)=O)c1 | C#Cc1cc[c]c(C(=O)OCS(C)(=O)=O)c1 + [H] | 114.5 |
| methylthio | C#Cc1cccc(C(=O)OCSC)c1 | C#Cc1cc[c]c(C(=O)OCSC)c1 + [H] | 114.3 |
| acetamido | C#Cc1cccc(C(=O)OCNC(C)=O)c1 | C#Cc1cc[c]c(C(=O)OCNC(C)=O)c1 + [H] | 114.4 |
| ethynyl | C#CCOC(=O)c1cccc(C#C)c1 | C#CCOC(=O)c1[c]ccc(C#C)c1 + [H] | 114.3 |

**Imine formation with methylamine with CN**

| substituent | molecule | product | reaction enthalpy (kcal/mol) |
| --- | --- | --- | --- |
| ethyl | CCC(=O)CC(F)(F)F | CCC(CC(F)(F)F)=NC + O | -0.5 |
| H | O=CCC(F)(F)F | CN=CCC(F)(F)F + O | -7.2 |
| tert-butyl | CC(C)(C)C(=O)CC(F)(F)F | CN=C(CC(F)(F)F)C(C)(C)C + O | -0.1 |
| cyanomethyl | N#CCC(=O)CC(F)(F)F | CN=C(CC#N)CC(F)(F)F + O | -3.6 |
| allyl | C=CCC(=O)CC(F)(F)F | C=CCC(CC(F)(F)F)=NC + O | -2.4 |